**Conformers of C1CN[C@H](C[C@H]2CCC[C@@]34NCCC[C@H]3CNC[C@H]4N2)C1, computed (gas phase, atoms numbered as in the SMILES, hydrogens last, from a machine-learned potential, ±0.4 kJ/mol)**

conformer	shape	ΔE (kJ/mol)
1	N3-C4-C5-C6 79°; C4-C5-C6-C7 175°; C9 on C10 axial; C19 on C10 equatorial; C16 on C15 equatorial; C9 on C10 axial; N11 on C10 equatorial; C14 on C15 equatorial; N20 on C19 equatorial	0.00
2	N3-C4-C5-C6 -176°; C4-C5-C6-C7 177°; C9 on C10 axial; C19 on C10 equatorial; C16 on C15 equatorial; C9 on C10 axial; N11 on C10 equatorial; C14 on C15 equatorial; N20 on C19 equatorial	4.42
3	N3-C4-C5-C6 50°; C4-C5-C6-C7 -86°; C9 on C10 axial; C19 on C10 equatorial; C16 on C15 equatorial; C9 on C10 axial; N11 on C10 equatorial; C14 on C15 equatorial; N20 on C19 equatorial	6.21
4	N3-C4-C5-C6 63°; C4-C5-C6-C7 65°; C9 on C10 axial; C19 on C10 equatorial; C16 on C15 equatorial; C9 on C10 axial; N11 on C10 equatorial; C14 on C15 equatorial; N20 on C19 equatorial	7.65
5	N3-C4-C5-C6 -176°; C4-C5-C6-C7 176°	10.66